# Calculated geometry (isolated molecules, Å, at the energy minimum)

35
C15H15N5
C -1.4364 0.7246 -0.2867
C -4.3309 -0.4091 0.0534
H -3.2930 0.7227 -3.0571
H -4.5110 -0.5044 -2.6863
C -2.7306 2.7345 -0.1337
N 5.1966 -0.9973 2.4716
H 6.9718 -1.9285 2.7521
C 0.9657 0.7284 0.3751
C -0.3169 1.4070 0.1943
N 6.1383 -1.8797 2.1921
H -5.2329 -0.9114 -0.2963
C -2.6529 1.3770 -0.4569
C 2.3937 -1.0626 0.3388
H -2.8262 -0.7710 -2.2454
H -4.6677 1.3686 -1.0853
H -3.5593 -1.1656 0.2020
N 1.1319 -0.5030 0.0707
C 2.7808 -2.1392 -0.5285
C -1.6232 3.4248 0.3470
C 4.2868 -1.2549 1.5117
H 1.7873 1.3184 0.7866
H 0.4539 3.2880 0.8880
C -3.8678 0.6340 -0.9628
C -0.4142 2.7624 0.5123
H -4.5419 0.0483 1.0191
H 4.2975 -3.5827 -1.0086
H -1.3285 -0.3256 -0.5227
H -1.7049 4.4746 0.5906
C 4.7689 -2.3095 0.7045
N 3.1081 -0.6162 1.3480
H 2.0878 -2.4199 -1.3070
H -3.6721 3.2540 -0.2600
C 3.9784 -2.7747 -0.3675
N 5.9714 -2.6970 1.1674
C -3.6083 -0.0151 -2.3205
SMILES: CC(C)c1cccc(/C=N/c2ccc3n[nH]nc3n2)c1

36
C15H20O
C 2.0605 -1.9752 -0.6258
H -0.6975 -0.1023 -1.7547
H 0.5096 -3.3384 -0.0323
H 3.4020 1.7017 -0.1662
H -2.7432 -0.5803 -3.1280
C 2.4782 1.6640 0.4163
H 1.9120 3.6742 -0.1631
H 0.2812 0.5904 1.6299
H -4.2052 0.0256 -0.4935
C -1.6832 0.0856 -1.3354
H 0.5601 2.6754 0.3721
H -3.3003 1.0213 -2.6092
C 2.5701 -0.6868 -0.5064
H 1.2651 2.4144 -1.2228
C 0.7926 -0.1273 0.9977
H 1.9131 2.0276 2.4782
H -1.9813 -2.0331 -0.8959
C 0.2638 -1.4115 0.8810
C -1.0261 -1.7457 1.5852
C -2.9127 0.0649 -2.2673
C 0.9091 -2.3369 0.0636
H 3.5239 1.3353 2.2926
C -3.6895 -0.6693 -1.1533
H -0.9853 -1.4883 2.6422
H 3.4633 -0.4077 -1.0503
C -2.3422 -1.0723 -0.5253
C 1.9430 0.2549 0.3089
H -1.2304 -2.8153 1.4959
C -2.1947 -0.9920 0.9703
C 2.8110 2.0355 1.8595
C 1.4961 2.6668 -0.1884
H -4.3655 -1.4709 -1.4411
H -1.6555 0.9948 -0.7352
O -2.9400 -0.3205 1.6516
H 2.5604 -2.6962 -1.2575
H 3.2378 3.0374 1.9070
SMILES: CC(C)c1cccc(CC(=O)C2CCC2)c1